**Conformers, computed (isolated molecules, atoms numbered as in the SMILES, hydrogens last, ±0.4 kJ/mol)**

OC[C@H]1CCC[C@@H]1C(F)(F)F:

{"conformer": "1", "shape": "H12-O1-C2-C3 -53°; O1-C2-C3-C4 -169°; C6-C7-C8-F9 179°", "energy_above_the_lowest_kj_per_mol": 0.00}
{"conformer": "2", "shape": "H12-O1-C2-C3 179°; O1-C2-C3-C4 -175°; C6-C7-C8-F9 57°", "energy_above_the_lowest_kj_per_mol": 4.17}
{"conformer": "3", "shape": "H12-O1-C2-C3 174°; O1-C2-C3-C4 58°; C6-C7-C8-F9 -63°", "energy_above_the_lowest_kj_per_mol": 7.00}
{"conformer": "4", "shape": "H12-O1-C2-C3 68°; O1-C2-C3-C4 162°; C6-C7-C8-F9 54°", "energy_above_the_lowest_kj_per_mol": 7.07}
{"conformer": "5", "shape": "H12-O1-C2-C3 170°; O1-C2-C3-C4 161°; C6-C7-C8-F9 49°", "energy_above_the_lowest_kj_per_mol": 15.66}

C=C(C)/C=C(/C)c1cccs1:

{"conformer": "1", "shape": "C1-C2-C4-C5 170°; C4-C5-C7-C8 -64°", "energy_above_the_lowest_kj_per_mol": 0.00}
{"conformer": "2", "shape": "C1-C2-C4-C5 180°; C4-C5-C7-C8 -82°", "energy_above_the_lowest_kj_per_mol": 0.16}
{"conformer": "3", "shape": "C1-C2-C4-C5 -50°; C4-C5-C7-C8 -48°", "energy_above_the_lowest_kj_per_mol": 4.08}
{"conformer": "4", "shape": "C1-C2-C4-C5 -70°; C4-C5-C7-C8 65°", "energy_above_the_lowest_kj_per_mol": 11.06}

C=CCCC(N)(N)O:

{"conformer": "1", "shape": "C1-C2-C3-C4 127°; C2-C3-C4-C5 -71°; C3-C4-C5-N6 -175°; C4-C5-N6-H16 63°; C4-C5-N7-H18 -51°", "energy_above_the_lowest_kj_per_mol": 0.00}
{"conformer": "2", "shape": "C1-C2-C3-C4 -117°; C2-C3-C4-C5 -177°; C3-C4-C5-N6 -179°; C4-C5-N6-H16 180°; C4-C5-N7-H18 66°", "energy_above_the_lowest_kj_per_mol": 1.06}
{"conformer": "3", "shape": "C1-C2-C3-C4 -1°; C2-C3-C4-C5 179°; C3-C4-C5-N6 179°; C4-C5-N6-H16 179°; C4-C5-N7-H18 55°", "energy_above_the_lowest_kj_per_mol": 1.92}
{"conformer": "4", "shape": "C1-C2-C3-C4 123°; C2-C3-C4-C5 -66°; C3-C4-C5-N6 -176°; C4-C5-N6-H16 -61°; C4-C5-N7-H18 174°", "energy_above_the_lowest_kj_per_mol": 2.38}
{"conformer": "5", "shape": "C1-C2-C3-C4 -117°; C2-C3-C4-C5 178°; C3-C4-C5-N6 59°; C4-C5-N6-H16 174°; C4-C5-N7-H18 -177°", "energy_above_the_lowest_kj_per_mol": 6.00}

CN(CBr)[C@]1([C@H](Br)Oc2ccno2)[C@@H](Cl)[C@@H]1OC(F)(F)F:

{"conformer": "1", "shape": "C1-N2-C3-Br4 -69°; C1-N2-C5-C6 -102°; N2-C5-C6-Br7 64°; C5-C6-O8-C9 -162°; C6-O8-C9-C10 -5°", "energy_above_the_lowest_kj_per_mol": 0.00}
{"conformer": "2", "shape": "C1-N2-C3-Br4 -67°; C1-N2-C5-C6 80°; N2-C5-C6-Br7 -75°; C5-C6-O8-C9 -161°; C6-O8-C9-C10 -2°", "energy_above_the_lowest_kj_per_mol": 1.64}
{"conformer": "3", "shape": "C1-N2-C3-Br4 -69°; C1-N2-C5-C6 -104°; N2-C5-C6-Br7 63°; C5-C6-O8-C9 -167°; C6-O8-C9-C10 -150°", "energy_above_the_lowest_kj_per_mol": 5.22}
{"conformer": "4", "shape": "C1-N2-C3-Br4 -68°; C1-N2-C5-C6 -88°; N2-C5-C6-Br7 -73°; C5-C6-O8-C9 -163°; C6-O8-C9-C10 -9°", "energy_above_the_lowest_kj_per_mol": 7.80}

CO/C=C(/OC)C1CC1:

{"conformer": "1", "shape": "C1-O2-C3-C4 -139°; C3-C4-O5-C6 -2°; C3-C4-C7-C8 51°", "energy_above_the_lowest_kj_per_mol": 0.00}
{"conformer": "2", "shape": "C1-O2-C3-C4 156°; C3-C4-O5-C6 -127°; C3-C4-C7-C8 -127°", "energy_above_the_lowest_kj_per_mol": 5.21}
{"conformer": "3", "shape": "C1-O2-C3-C4 148°; C3-C4-O5-C6 -129°; C3-C4-C7-C8 -122°", "energy_above_the_lowest_kj_per_mol": 5.22}
{"conformer": "4", "shape": "C1-O2-C3-C4 -74°; C3-C4-O5-C6 -133°; C3-C4-C7-C8 -115°", "energy_above_the_lowest_kj_per_mol": 12.12}

CO/C=C(\OC)C1CC1:

{"conformer": "1", "shape": "C1-O2-C3-C4 -147°; C3-C4-O5-C6 28°; C3-C4-C7-C8 98°", "energy_above_the_lowest_kj_per_mol": 0.00}
{"conformer": "2", "shape": "C1-O2-C3-C4 -163°; C3-C4-O5-C6 136°; C3-C4-C7-C8 -26°", "energy_above_the_lowest_kj_per_mol": 4.61}
{"conformer": "3", "shape": "C1-O2-C3-C4 -24°; C3-C4-O5-C6 135°; C3-C4-C7-C8 113°", "energy_above_the_lowest_kj_per_mol": 4.86}
{"conformer": "4", "shape": "C1-O2-C3-C4 -163°; C3-C4-O5-C6 142°; C3-C4-C7-C8 107°", "energy_above_the_lowest_kj_per_mol": 5.58}